Bond strengths, calculated (isolated molecules, 298.15 K, machine-learned potential, ±1.9 kJ/mol)

CC(C)(CO)CC=O

bond: radicals formed | bond dissociation enthalpy (kJ/mol)
O-H: CC(C)(C[O])CC=O + [H] | 436
C-H: [CH2]C(C)(CO)CC=O + [H] | 431
C-O: [CH2]C(C)(C)CC=O + [OH] | 400
C-H: CC(C)([CH]O)CC=O + [H] | 390
C-H: CC(C)([CH]C=O)CO + [H] | 376
C-H: CC(C)(CO)C[C]=O + [H] | 371
C-C: [CH3] + C[C](CO)CC=O | 361
C-C: C[C](C)CC=O + [CH2]O | 351
C-C: [CH2]C(C)(C)CO + [CH]=O | 350
C-C: C[C](C)CO + [CH2]C=O | 337

CC(C)(CO)CCN

O-H: CC(C)(C[O])CCN + [H] | 449
C-H: [CH2]C(C)(CO)CCN + [H] | 428
N-H: CC(C)(CO)CC[NH] + [H] | 422
C-O: [CH2]C(C)(C)CCN + [OH] | 415
C-H: CC(C)([CH]CN)CO + [H] | 413
C-H: CC(C)([CH]O)CCN + [H] | 394
C-H: CC(C)(CO)C[CH]N + [H] | 386
C-C: C[C](C)CO + [CH2]CN | 376
C-N: [CH2]CC(C)(C)CO + [NH2] | 369
C-C: C[C](C)CCN + [CH2]O | 364
C-C: [CH3] + C[C](CO)CCN | 361
C-C: [CH2]C(C)(C)CO + [CH2]N | 354

CC(C)(CO)CCO

O-H: CC(C)(C[O])CCO + [H] | 446
O-H: CC(C)(CO)CC[O] + [H] | 440
C-H: [CH2]C(C)(CO)CCO + [H] | 427
C-H: CC(C)([CH]CO)CO + [H] | 415
C-O: [CH2]C(C)(C)CCO + [OH] | 409
C-O: [CH2]CC(C)(C)CO + [OH] | 401
C-H: CC(C)([CH]O)CCO + [H] | 399
C-H: CC(C)(CO)C[CH]O + [H] | 392
C-C: C[C](C)CO + [CH2]CO | 372
C-C: [CH2]C(C)(C)CO + [CH2]O | 368
C-C: [CH3] + C[C](CO)CCO | 362
C-C: C[C](C)CCO + [CH2]O | 361

CC(C)(CO)CCl

O-H: CC(C)(C[O])CCl + [H] | 438
C-H: [CH2]C(C)(CO)CCl + [H] | 429
C-H: CC(C)([CH]Cl)CO + [H] | 415
C-H: CC(C)([CH]O)CCl + [H] | 401
C-O: [CH2]C(C)(C)CCl + [OH] | 399
C-C: C[C](C)CO + [CH2]Cl | 366
C-C: [CH3] + C[C](CO)CCl | 362
C-Cl: [CH2]C(C)(C)CO + [Cl] | 359
C-C: C[C](C)CCl + [CH2]O | 346